Computed bond dissociation enthalpy by substituent (isolated molecules, 298.15 K, from a machine-learned potential, ±0.02 eV):

substituent: molecule; product; bond dissociation enthalpy (eV)
formyl: O=Cc1cccc2ccc(Br)cc12; O=Cc1cc[c]c2ccc(Br)cc12 + [H]; 4.909
H: Brc1ccc2ccccc2c1; Brc1ccc2[c]cccc2c1 + [H]; 4.911
methylthio: CSc1cccc2ccc(Br)cc12; CSc1cc[c]c2ccc(Br)cc12 + [H]; 4.915
cyclopropyl: Brc1ccc2cccc(C3CC3)c2c1; Brc1ccc2[c]ccc(C3CC3)c2c1 + [H]; 4.917
ethyl: CCc1cccc2ccc(Br)cc12; CCc1cc[c]c2ccc(Br)cc12 + [H]; 4.918
tert-butyl: CC(C)(C)c1cccc2ccc(Br)cc12; CC(C)(C)c1cc[c]c2ccc(Br)cc12 + [H]; 4.918
isopropyl: CC(C)c1cccc2ccc(Br)cc12; CC(C)c1cc[c]c2ccc(Br)cc12 + [H]; 4.918
vinyl: C=Cc1cccc2ccc(Br)cc12; C=Cc1cc[c]c2ccc(Br)cc12 + [H]; 4.919
methyl: Cc1cccc2ccc(Br)cc12; Cc1cc[c]c2ccc(Br)cc12 + [H]; 4.919
ethynyl: C#Cc1cccc2ccc(Br)cc12; C#Cc1cc[c]c2ccc(Br)cc12 + [H]; 4.920
trifluoromethyl: FC(F)(F)c1cccc2ccc(Br)cc12; FC(F)(F)c1cc[c]c2ccc(Br)cc12 + [H]; 4.922
mercapto: Sc1cccc2ccc(Br)cc12; Sc1cc[c]c2ccc(Br)cc12 + [H]; 4.923
cyano: N#Cc1cccc2ccc(Br)cc12; N#Cc1cc[c]c2ccc(Br)cc12 + [H]; 4.924
nitro: O=[N+]([O-])c1cccc2ccc(Br)cc12; O=[N+]([O-])c1cc[c]c2ccc(Br)cc12 + [H]; 4.931
dimethylamino: CN(C)c1cccc2ccc(Br)cc12; CN(C)c1cc[c]c2ccc(Br)cc12 + [H]; 4.932
bromo: Brc1ccc2cccc(Br)c2c1; Brc1ccc2[c]ccc(Br)c2c1 + [H]; 4.934
acetoxy: CC(=O)Oc1cccc2ccc(Br)cc12; CC(=O)Oc1cc[c]c2ccc(Br)cc12 + [H]; 4.935
acetamido: CC(=O)Nc1cccc2ccc(Br)cc12; CC(=O)Nc1cc[c]c2ccc(Br)cc12 + [H]; 4.941
amino: Nc1cccc2ccc(Br)cc12; Nc1cc[c]c2ccc(Br)cc12 + [H]; 4.949
fluoro: Fc1cccc2ccc(Br)cc12; Fc1cc[c]c2ccc(Br)cc12 + [H]; 4.949